Enthalpies of homolysis of OC(=COC(F)(F)F)C[SiH3] (computed, isolated molecules, 298.15 K, from a machine-learned potential, ±0.5 kcal/mol)

| bond | radicals formed | enthalpy of homolysis (kcal/mol) |
| --- | --- | --- |
| C-O | [OH] (hydroxyl radical) + FC(F)(F)OC=[C]C[SiH3] | 110.8 |
| C-O | [CH]=C(O)C[SiH3] + [O]C(F)(F)F | 110.9 |
| C-O | [O]C=C(O)C[SiH3] + F[C](F)F | 67.1 |
| C-F | OC(=CO[C](F)F)C[SiH3] + [F] (fluorine atom) | 128.2 |
| C-C | O[C]=COC(F)(F)F + [CH2][SiH3] | 105.3 |
| C-Si | [CH2]C(O)=COC(F)(F)F + [SiH3] | 74.4 |
| O-H | [O]C(=COC(F)(F)F)C[SiH3] + [H] (hydrogen atom) | 81.1 |
| C-H | OC(=[C]OC(F)(F)F)C[SiH3] + [H] (hydrogen atom) | 115.5 |
| C-H | OC([CH][SiH3])=COC(F)(F)F + [H] (hydrogen atom) | 87.2 |
| Si-H | OC(=COC(F)(F)F)C[SiH2] + [H] (hydrogen atom) | 92.8 |